Calculated bond dissociation enthalpy by substituent (gas phase, 298.15 K, from a machine-learned potential, ±0.5 kcal/mol)

substituent: molecule, product, bond dissociation enthalpy (kcal/mol)
ethynyl: C#CC(N)C(=O)OC, C#C[CH]C(=O)OC + [NH2], 70.4
acetamido: COC(=O)C(N)NC(C)=O, COC(=O)[CH]NC(C)=O + [NH2], 70.5
acetyl: COC(=O)C(N)C(C)=O, COC(=O)[CH]C(C)=O + [NH2], 78.6
carboxy: COC(=O)C(N)C(=O)O, COC(=O)[CH]C(=O)O + [NH2], 79.0
methyl: COC(=O)C(C)N, C[CH]C(=O)OC + [NH2], 79.8
tert-butyl: COC(=O)C(N)C(C)(C)C, COC(=O)[CH]C(C)(C)C + [NH2], 80.6
benzyl: COC(=O)C(N)Cc1ccccc1, COC(=O)[CH]Cc1ccccc1 + [NH2], 81.2
trifluoromethyl: COC(=O)C(N)C(F)(F)F, COC(=O)[CH]C(F)(F)F + [NH2], 85.8

formyl: O=CCNC(=O)CCl, O=C[CH]NC(=O)CCl + [H], 81.1
acetyl: CC(=O)CNC(=O)CCl, CC(=O)[CH]NC(=O)CCl + [H], 82.7
acetamido: CC(=O)NCNC(=O)CCl, CC(=O)N[CH]NC(=O)CCl + [H], 91.5
isopropyl: CC(C)CNC(=O)CCl, CC(C)[CH]NC(=O)CCl + [H], 94.0
2-oxopropyl: CC(=O)CCNC(=O)CCl, CC(=O)C[CH]NC(=O)CCl + [H], 94.1
methoxy: COCNC(=O)CCl, CO[CH]NC(=O)CCl + [H], 94.5
tert-butyl: CC(C)(C)CNC(=O)CCl, CC(C)(C)[CH]NC(=O)CCl + [H], 94.7
acetoxy: CC(=O)OCNC(=O)CCl, CC(=O)O[CH]NC(=O)CCl + [H], 98.7